**Bond lengths and angles of O=C(O[C@@H]1CCC[C@H](O)C1)[C@@]12N[C@@](Cl)(C(F)F)N[C@@H]1CCS2 (calculated, isolated molecules, atoms numbered as in the SMILES, hydrogens last)**

bond,length (Å)
O1=C2,1.205
C2-O3,1.332
O3-C4,1.454
C4-C5,1.516
C5-C6,1.525
C6-C7,1.524
C7-C8,1.521
C8-O9,1.423
C8-C10,1.528
C2-C11,1.513
C11-N12,1.438
N12-C13,1.411
C13-Cl14,1.863
C13-C15,1.526
C15-F16,1.347
C15-F17,1.351
C13-N18,1.420
N18-C19,1.472
C19-C20,1.519
C20-C21,1.523
C21-S22,1.814
C10-C4,1.522
C19-C11,1.540
S22-C11,1.863

angle,value (degrees)
O1-C2-O3,126.0
O1-C2-C11,122.7
O3-C2-C11,111.3
C2-O3-C4,116.2
O3-C4-C5,106.5
O3-C4-C10,109.3
C5-C4-C10,112.4
C4-C5-C6,112.1
C5-C6-C7,110.8
C6-C7-C8,111.3
C7-C8-O9,106.8
C7-C8-C10,111.2
O9-C8-C10,112.8
C8-C10-C4,114.2